Calculated isomers (gas phase, 298.15 K):

C10H17NO2 (±0.2 kcal/mol)

isomer                                     ΔH relative to the lowest isomer listed (kcal/mol)
O=[N+]([O-])[C@@H]1CC[C@H]2CCCC[C@@H]2C1   0.0
O=[N+]([O-])[C@@H]1CC[C@@H]2CCCC[C@@H]2C1  2.6
O=[N+]([O-])[C@@H]1CC[C@@H]2CCCC[C@H]2C1   0.6
O=[N+]([O-])[C@@H]1CC[C@H]2CCCC[C@H]2C1    2.8

C7H15NO (±0.19 kcal/mol)

isomer            ΔH relative to the lowest isomer listed (kcal/mol)
CC(C)/C=C(\O)CCN  0.0
CC(C)/C=C(/O)CCN  2.1

C7H10OS (±0.4 kcal/mol)

isomer                  ΔH relative to the lowest isomer listed (kcal/mol)
C=C(C)CC(=S)[C@@H]1CO1  36.0
CC(=O)CC(=S)C1CC1       12.3
C#CCSCCC(C)=O           27.3
CS[C@@H]1CCC=C1C=O      0.0

C16H25N3O (±0.3 kcal/mol)

isomer                                         ΔH relative to the lowest isomer listed (kcal/mol)
CC(C)(C)[C@@H]1[C@H]2NCNC[C@@H]2N1COc1ccccc1   8.6
CC(C)(C)[C@@H]1[C@H]2NCNC[C@H]2N1COc1ccccc1    0.1
CC(C)(C)[C@@H]1[C@@H]2NCNC[C@@H]2N1COc1ccccc1  0.0

C10H14ClN3O (±0.2 kcal/mol)

isomer                     ΔH relative to the lowest isomer listed (kcal/mol)
ON/C(=C/n1cncc1Cl)C1CCCC1  0.0
ON/C(=C\n1cncc1Cl)C1CCCC1  0.0

C16H17NO (±0.8 kcal/mol)

isomer                            ΔH relative to the lowest isomer listed (kcal/mol)
CC(C)(C)c1ncccc1C(=O)c1ccccc1     2.1
c1cc2c3c(ccc2c(OC2CCCC2)n1)CC3    18.5
CN(C)c1cccc(CC(=O)c2ccccc2)c1     9.6
C=Cn1c2c(c3c(C(C)=O)cccc31)CCCC2  4.7
CC(C)(C)c1cccc(C(=O)c2cccnc2)c1   0.0

C10H11NOS (±0.6 kcal/mol)

isomer                            ΔH relative to the lowest isomer listed (kcal/mol)
C=C(C)[C@@H]1C(=O)N[C@H]1c1cccs1  13.9
CS[C@@H]1C(=O)N[C@H]1c1ccccc1     0.0

C10H15FO2 (±0.2 kcal/mol)

isomer                            ΔH relative to the lowest isomer listed (kcal/mol)
C=C[C@@H](CF)C[C@@H](C=C)C(=O)OC  0.7
C=C[C@@H](CF)C[C@H](C=C)C(=O)OC   0.0